Computed geometry of c1csc(-c2cnco2)c1, C7H5NOS (gas phase, Å, at the energy minimum):

15
c1csc(-c2cnco2)c1
H -2.63 0.32 1.13
S 0.45 0.09 2.04
H 3.62 -0.34 0.41
H 1.64 -0.25 -1.33
C 2.15 -0.08 1.96
C -2.27 0.23 0.13
H 2.73 -0.08 2.87
C -0.99 0.08 -0.31
C 0.30 -0.01 0.33
N -3.13 0.24 -0.97
C 2.58 -0.21 0.67
H -2.60 0.08 -3.02
O -1.03 0.00 -1.67
C -2.34 0.11 -1.98
C 1.52 -0.17 -0.27

Rotational constants (GHz): 3.512, 0.764, 0.628